Bond lengths and angles, computed (gas phase, atoms numbered as in the SMILES, hydrogens last):

**CCNC(=S)NCl**

bond: length (Å)
- C1-C2: 1.519
- C2-N3: 1.453
- N3-C4: 1.331
- C4=S5: 1.658
- C4-N6: 1.392
- N6-Cl7: 1.729

angle: value (degrees)
- C1-C2-N3: 112.3
- C2-N3-C4: 123.2
- N3-C4-S5: 126.5
- N3-C4-N6: 116.4
- S5-C4-N6: 117.0
- C4-N6-Cl7: 118.7

**CCNC(=S)NOC(F)(F)F**

bond: length (Å)
- C1-C2: 1.519
- C2-N3: 1.454
- N3-C4: 1.329
- C4=S5: 1.652
- C4-N6: 1.403
- N6-O7: 1.430
- O7-C8: 1.366
- C8-F9: 1.322
- C8-F10: 1.328
- C8-F11: 1.319

angle: value (degrees)
- C1-C2-N3: 112.1
- C2-N3-C4: 123.2
- N3-C4-S5: 127.2
- N3-C4-N6: 115.6
- S5-C4-N6: 117.1
- C4-N6-O7: 113.5
- N6-O7-C8: 108.8
- O7-C8-F9: 112.4
- O7-C8-F10: 112.0
- O7-C8-F11: 106.2
- F9-C8-F10: 108.1
- F9-C8-F11: 109.3
- F10-C8-F11: 108.9

**CCNC(=S)N[N+](=O)[O-]**

bond: length (Å)
- C1-C2: 1.519
- C2-N3: 1.455
- N3-C4: 1.326
- C4=S5: 1.655
- C4-N6: 1.405
- N6-N7: 1.375
- N7=O8: 1.224
- N7-O9: 1.214

angle: value (degrees)
- C1-C2-N3: 112.1
- C2-N3-C4: 122.8
- N3-C4-S5: 127.0
- N3-C4-N6: 117.4
- S5-C4-N6: 115.6
- C4-N6-N7: 129.5
- N6-N7-O8: 118.8
- N6-N7-O9: 115.1
- O8-N7-O9: 126.2

**CCNC(=S)Nc1ccc(C#N)cc1**

bond: length (Å)
- C1-C2: 1.519
- C2-N3: 1.454
- N3-C4: 1.344
- C4=S5: 1.663
- C4-N6: 1.375
- N6-C7: 1.400
- C7:C8: 1.398
- C8:C9: 1.387
- C9:C10: 1.395
- C10-C11: 1.433
- C11#N12: 1.158
- C10:C13: 1.397
- C13:C14: 1.383
- C14:C7: 1.399

angle: value (degrees)
- C1-C2-N3: 112.6
- C2-N3-C4: 123.3
- N3-C4-S5: 124.6
- N3-C4-N6: 116.3
- S5-C4-N6: 119.1
- C4-N6-C7: 129.8
- N6-C7-C8: 122.4
- N6-C7-C14: 118.2
- C8-C7-C14: 119.3
- C7-C8-C9: 120.1
- C8-C9-C10: 120.3
- C9-C10-C11: 120.2
- C9-C10-C13: 119.7
- C11-C10-C13: 120.1

**CN(C)NC(=S)NCCO**

bond: length (Å)
- C1-N2: 1.455
- N2-C3: 1.461
- N2-N4: 1.407
- N4-C5: 1.370
- C5=S6: 1.674
- C5-N7: 1.336
- N7-C8: 1.445
- C8-C9: 1.522
- C9-O10: 1.411

angle: value (degrees)
- C1-N2-C3: 111.9
- C1-N2-N4: 109.1
- C3-N2-N4: 109.8
- N2-N4-C5: 118.5
- N4-C5-S6: 119.5
- N4-C5-N7: 114.7
- S6-C5-N7: 125.8
- C5-N7-C8: 123.6
- N7-C8-C9: 112.3
- C8-C9-O10: 113.0